Conformers, computed (gas phase, atoms numbered as in the SMILES, hydrogens last, ±0.4 kJ/mol):

CO/C(CCO)=N/CNC(C)=O:

| conformer | shape | energy above the lowest (kJ/mol) |
| --- | --- | --- |
| 1 | C1-O2-C3-C4 -177°; O2-C3-C4-C5 92°; C3-C4-C5-O6 67°; C4-C5-O6-H20 55°; C3-N7-C8-N9 -67°; hydrogen bond O6-H···O12 1.95 Å | 0.0 |
| 2 | C1-O2-C3-C4 179°; O2-C3-C4-C5 -66°; C3-C4-C5-O6 -65°; C4-C5-O6-H20 172°; C3-N7-C8-N9 -79°; hydrogen bond N9-H···O6 2.05 Å | 6.2 |
| 3 | C1-O2-C3-C4 179°; O2-C3-C4-C5 -65°; C3-C4-C5-O6 -64°; C4-C5-O6-H20 171°; C3-N7-C8-N9 -79°; hydrogen bond N9-H···O6 2.05 Å | 6.4 |
| 4 | C1-O2-C3-C4 179°; O2-C3-C4-C5 -54°; C3-C4-C5-O6 75°; C4-C5-O6-H20 -52°; C3-N7-C8-N9 -175° | 9.9 |
| 5 | C1-O2-C3-C4 178°; O2-C3-C4-C5 -83°; C3-C4-C5-O6 180°; C4-C5-O6-H20 179°; C3-N7-C8-N9 -174° | 14.9 |

O=Cc1ccc2c(C3CC3)c[nH]c2c1:

| conformer | shape | energy above the lowest (kJ/mol) |
| --- | --- | --- |
| 1 | O1-C2-C3-C4 179°; C6-C7-C8-C9 -78° | 0.0 |
| 2 | O1-C2-C3-C4 180°; C6-C7-C8-C9 36° | 2.9 |

C=C[C@H](N/C=C/SC)[N+](=O)[O-]:

| conformer | shape | energy above the lowest (kJ/mol) |
| --- | --- | --- |
| 1 | C1-C2-C3-N4 -17°; C2-C3-N4-C5 174°; C3-N4-C5-C6 -8°; C5-C6-S7-C8 118°; C2-C3-N9-O10 -84° | 0.0 |
| 2 | C1-C2-C3-N4 -133°; C2-C3-N4-C5 176°; C3-N4-C5-C6 142°; C5-C6-S7-C8 126°; C2-C3-N9-O10 80° | 3.0 |
| 3 | C1-C2-C3-N4 117°; C2-C3-N4-C5 169°; C3-N4-C5-C6 148°; C5-C6-S7-C8 -120°; C2-C3-N9-O10 89° | 4.6 |
| 4 | C1-C2-C3-N4 -132°; C2-C3-N4-C5 172°; C3-N4-C5-C6 151°; C5-C6-S7-C8 -117°; C2-C3-N9-O10 -97° | 5.8 |
| 5 | C1-C2-C3-N4 -3°; C2-C3-N4-C5 97°; C3-N4-C5-C6 -20°; C5-C6-S7-C8 119°; C2-C3-N9-O10 -60° | 9.1 |

C=C[C@H](N/C=C\SC)[N+](=O)[O-]:

| conformer | shape | energy above the lowest (kJ/mol) |
| --- | --- | --- |
| 1 | C1-C2-C3-N4 -13°; C2-C3-N4-C5 170°; C3-N4-C5-C6 146°; C5-C6-S7-C8 -104°; C2-C3-N9-O10 102° | 0.0 |
| 2 | C1-C2-C3-N4 -134°; C2-C3-N4-C5 177°; C3-N4-C5-C6 144°; C5-C6-S7-C8 -106°; C2-C3-N9-O10 82° | 3.7 |
| 3 | C1-C2-C3-N4 -12°; C2-C3-N4-C5 168°; C3-N4-C5-C6 153°; C5-C6-S7-C8 114°; C2-C3-N9-O10 104° | 5.0 |
| 4 | C1-C2-C3-N4 -135°; C2-C3-N4-C5 173°; C3-N4-C5-C6 153°; C5-C6-S7-C8 107°; C2-C3-N9-O10 82° | 8.4 |
| 5 | C1-C2-C3-N4 116°; C2-C3-N4-C5 171°; C3-N4-C5-C6 150°; C5-C6-S7-C8 175°; C2-C3-N9-O10 88° | 12.9 |

COCN(Br)C(=O)O:

| conformer | shape | energy above the lowest (kJ/mol) |
| --- | --- | --- |
| 1 | C1-O2-C3-N4 68°; O2-C3-N4-Br5 64°; C3-N4-C6-O7 -10°; N4-C6-O8-H14 178° | 0.0 |
| 2 | C1-O2-C3-N4 -66°; O2-C3-N4-Br5 -62°; C3-N4-C6-O7 -166°; N4-C6-O8-H14 177° | 4.1 |
| 3 | C1-O2-C3-N4 180°; O2-C3-N4-Br5 68°; C3-N4-C6-O7 -18°; N4-C6-O8-H14 176° | 8.8 |
| 4 | C1-O2-C3-N4 69°; O2-C3-N4-Br5 -99°; C3-N4-C6-O7 0°; N4-C6-O8-H14 -180° | 9.5 |
| 5 | C1-O2-C3-N4 70°; O2-C3-N4-Br5 -95°; C3-N4-C6-O7 -171°; N4-C6-O8-H14 179° | 9.7 |

CO[C@H]1CNC1=O:

| conformer | shape | energy above the lowest (kJ/mol) |
| --- | --- | --- |
| 1 | C1-O2-C3-C4 -174° | 0.0 |
| 2 | C1-O2-C3-C4 -64° | 3.8 |
| 3 | C1-O2-C3-C4 82° | 6.8 |